Conformers (computed, gas phase, atoms numbered as in the SMILES, hydrogens last, ±0.4 kJ/mol):

Nc1ncc(CC(=O)n2cnnn2)c(C(F)F)n1:

| conformer | shape | energy above the lowest (kJ/mol) |
| --- | --- | --- |
| 1 | H19-N1-C2-N3 -14°; C4-C5-C6-C7 91°; C5-C6-C7-O8 -8°; C6-C7-N9-C10 -179°; C5-C14-C15-F16 -66° | 0.0 |
| 2 | H19-N1-C2-N3 13°; C4-C5-C6-C7 92°; C5-C6-C7-O8 -10°; C6-C7-N9-C10 -180°; C5-C14-C15-F16 -67° | 0.1 |
| 3 | H19-N1-C2-N3 -166°; C4-C5-C6-C7 117°; C5-C6-C7-O8 128°; C6-C7-N9-C10 169°; C5-C14-C15-F16 -50° | 5.6 |
| 4 | H19-N1-C2-N3 169°; C4-C5-C6-C7 116°; C5-C6-C7-O8 127°; C6-C7-N9-C10 171°; C5-C14-C15-F16 -52° | 6.2 |

Nc1ncc(NC(=O)c2ccccc2)c(Cl)n1:

| conformer | shape | energy above the lowest (kJ/mol) |
| --- | --- | --- |
| 1 | H18-N1-C2-N3 18°; C4-C5-N6-C7 -4°; C5-N6-C7-O8 -2°; N6-C7-C9-C10 159° | 0.0 |
| 2 | H18-N1-C2-N3 16°; C4-C5-N6-C7 -105°; C5-N6-C7-O8 4°; N6-C7-C9-C10 27° | 13.6 |
| 3 | H18-N1-C2-N3 -16°; C4-C5-N6-C7 -42°; C5-N6-C7-O8 160°; N6-C7-C9-C10 145° | 17.3 |

Nc1ncc(OC(F)(F)F)s1:

| conformer | shape | energy above the lowest (kJ/mol) |
| --- | --- | --- |
| 1 | H12-N1-C2-N3 148°; C4-C5-O6-C7 98°; C5-O6-C7-F8 60° | 0.0 |
| 2 | H12-N1-C2-N3 145°; C4-C5-O6-C7 1°; C5-O6-C7-F8 60° | 8.1 |